Computed tautomers (gas phase, 298.15 K, from a machine-learned potential, ±1.7 kJ/mol):

tautomer A: tautomer B, ΔH (A to B) (kJ/mol), ΔG (A to B) (kJ/mol)
OC=Cc1ccc(C(F)(F)F)cc1: O=CCc1ccc(C(F)(F)F)cc1, -21, -24
OC=Cc1ccc(Cl)cc1: O=CCc1ccc(Cl)cc1, -22, -25
O=[N+]([O-])c1ccc(C=CO)cc1: O=CCc1ccc([N+](=O)[O-])cc1, -19, -22
OC=Cc1ccco1: O=CCc1ccco1, -5, -10
OC=Cc1cccs1: O=CCc1cccs1, -16, -20
C#CC(S)=CC(=O)OC: C#CC(=S)CC(=O)OC, 23, 20
C#CC(=S)C=C(O)OC: C#CC(=S)CC(=O)OC, -11, -16
C#CC(S)=CCCl: C#CC(=S)CCCl, 1, 5
C#CC(S)=COC(F)(F)F: C#CC(=S)COC(F)(F)F, 11, 13